Bond strengths, computed (gas phase, 298.15 K, some bonds left out, from a machine-learned potential, ±2 kJ/mol):

**NCc1cc(C(N)=O)ccn1**

| bond | radicals formed | bond dissociation enthalpy (kJ/mol) |
| --- | --- | --- |
| C-N | [NH2] (amino radical) + [CH2]c1cc(C(N)=O)ccn1 | 315 |
| C-H | N[CH]c1cc(C(N)=O)ccn1 + [H] (hydrogen atom) | 319 |
| C-C | [CH2]N + NC(=O)c1c[c]ncc1 | 389 |
| C-C | NCc1c[c]ccn1 + N[C]=O | 415 |
| N-H | [NH]Cc1cc(C(N)=O)ccn1 + [H] (hydrogen atom) | 416 |
| C-N | NCc1cc([C]=O)ccn1 + [NH2] (amino radical) | 417 |
| C-H | NCc1cc(C(N)=O)c[c]n1 + [H] (hydrogen atom) | 451 |
| N-H | [NH]C(=O)c1ccnc(CN)c1 + [H] (hydrogen atom) | 467 |
| C-H | NCc1[c]c(C(N)=O)ccn1 + [H] (hydrogen atom) | 467 |
| C-H | NCc1cc(C(N)=O)[c]cn1 + [H] (hydrogen atom) | 470 |

**O=C(O)NBr**

| bond | radicals formed | bond dissociation enthalpy (kJ/mol) |
| --- | --- | --- |
| Br-N | [NH]C(=O)O + [Br] (bromine atom) | 225 |
| C-N | O=[C]O + [NH]Br | 357 |
| N-H | O=C(O)[N]Br + [H] (hydrogen atom) | 411 |
| O-H | [O]C(=O)NBr + [H] (hydrogen atom) | 458 |

**COC(=O)C1CCCC(C)N1**

| bond | radicals formed | bond dissociation enthalpy (kJ/mol) |
| --- | --- | --- |
| C-C | COC(=O)C1CCC[CH]N1 + [CH3] (methyl radical) | 351 |
| C-C | CO[C]=O + CC1CCC[CH]N1 | 360 |
| C-H | COC(=O)C1CCC[C](C)N1 + [H] (hydrogen atom) | 382 |
| N-H | COC(=O)C1CCCC(C)[N]1 + [H] (hydrogen atom) | 406 |
| C-O | C[O] (methoxy radical) + CC1CCCC([C]=O)N1 | 414 |
| C-H | COC(=O)C1C[CH]CC(C)N1 + [H] (hydrogen atom) | 414 |
| C-H | COC(=O)C1[CH]CCC(C)N1 + [H] (hydrogen atom) | 421 |
| C-H | COC(=O)C1CC[CH]C(C)N1 + [H] (hydrogen atom) | 422 |
| C-H | [CH2]C1CCCC(C(=O)OC)N1 + [H] (hydrogen atom) | 428 |

**CC(CS)N=[N+]=[N-]**

| bond | radicals formed | bond dissociation enthalpy (kJ/mol) |
| --- | --- | --- |
| C-N | C[CH]CS + [N]=[N+]=[N-] | 302 |
| C-C | C[CH]N=[N+]=[N-] + [CH2]S | 315 |
| C-S | [CH2]C(C)N=[N+]=[N-] + [SH] (sulfanyl radical) | 319 |
| C-C | [CH3] (methyl radical) + [N-]=[N+]=N[CH]CS | 343 |
| S-H | CC(C[S])N=[N+]=[N-] + [H] (hydrogen atom) | 368 |
| C-H | C[C](CS)N=[N+]=[N-] + [H] (hydrogen atom) | 372 |
| C-H | CC([CH]S)N=[N+]=[N-] + [H] (hydrogen atom) | 398 |
| C-H | [CH2]C(CS)N=[N+]=[N-] + [H] (hydrogen atom) | 429 |

**FC(F)(F)OC12CCCOC1C2**

| bond | radicals formed | bond dissociation enthalpy (kJ/mol) |
| --- | --- | --- |
| C-H | FC(F)(F)OC12CC[CH]OC1C2 + [H] (hydrogen atom) | 400 |
| C-H | FC(F)(F)OC12[CH]CCOC1C2 + [H] (hydrogen atom) | 403 |
| C-H | FC(F)(F)OC12C[CH]COC1C2 + [H] (hydrogen atom) | 418 |
| C-H | FC(F)(F)OC12CCCO[C]1C2 + [H] (hydrogen atom) | 433 |
| C-O | [O]C(F)(F)F + C1COC2C[C]2C1 | 438 |
| C-H | FC(F)(F)OC12[CH]C1OCCC2 + [H] (hydrogen atom) | 460 |
| C-F | [F] (fluorine atom) + F[C](F)OC12CCCOC1C2 | 534 |

**CSCOC(=O)CS**

| bond | radicals formed | bond dissociation enthalpy (kJ/mol) |
| --- | --- | --- |
| C-S | [CH2]C(=O)OCSC + [SH] (sulfanyl radical) | 287 |
| C-S | C[S] + [CH2]OC(=O)CS | 300 |
| C-S | [CH3] (methyl radical) + O=C(CS)OC[S] | 306 |
| C-O | [CH2]SC + [O]C(=O)CS | 337 |
| C-H | CSCOC(=O)[CH]S + [H] (hydrogen atom) | 349 |
| C-C | CSCO[C]=O + [CH2]S | 354 |
| S-H | CSCOC(=O)C[S] + [H] (hydrogen atom) | 363 |
| C-H | CS[CH]OC(=O)CS + [H] (hydrogen atom) | 395 |
| C-H | [CH2]SCOC(=O)CS + [H] (hydrogen atom) | 398 |
| C-O | CSC[O] + O=[C]CS | 400 |

**CSc1ccc(CN)o1**

| bond | radicals formed | bond dissociation enthalpy (kJ/mol) |
| --- | --- | --- |
| C-S | [CH3] (methyl radical) + NCc1ccc([S])o1 | 247 |
| C-N | [CH2]c1ccc(SC)o1 + [NH2] (amino radical) | 291 |
| C-H | CSc1ccc([CH]N)o1 + [H] (hydrogen atom) | 336 |
| C-S | C[S] + NCc1cc[c]o1 | 393 |
| C-H | [CH2]Sc1ccc(CN)o1 + [H] (hydrogen atom) | 401 |
| N-H | CSc1ccc(C[NH])o1 + [H] (hydrogen atom) | 426 |
| C-C | CSc1cc[c]o1 + [CH2]N | 436 |
| C-H | CSc1c[c]c(CN)o1 + [H] (hydrogen atom) | 500 |
| C-H | CSc1[c]cc(CN)o1 + [H] (hydrogen atom) | 502 |

**CC(=O)CC(=O)NCS**

| bond | radicals formed | bond dissociation enthalpy (kJ/mol) |
| --- | --- | --- |
| C-S | [CH2]NC(=O)CC(C)=O + [SH] (sulfanyl radical) | 287 |
| C-C | C[C]=O (acetyl radical) + [CH2]C(=O)NCS | 339 |
| C-C | [CH2]C(C)=O + O=[C]NCS | 353 |
| C-C | [CH3] (methyl radical) + O=[C]CC(=O)NCS | 362 |
| S-H | CC(=O)CC(=O)NC[S] + [H] (hydrogen atom) | 370 |
| C-H | CC(=O)[CH]C(=O)NCS + [H] (hydrogen atom) | 381 |
| C-H | CC(=O)CC(=O)N[CH]S + [H] (hydrogen atom) | 385 |
| C-N | CC(=O)CC([NH])=O + [CH2]S | 388 |
| C-H | [CH2]C(=O)CC(=O)NCS + [H] (hydrogen atom) | 403 |
| C-N | CC(=O)C[C]=O + [NH]CS | 415 |
| N-H | CC(=O)CC(=O)[N]CS + [H] (hydrogen atom) | 463 |